## Geometry, computed (isolated molecules, Å, at the energy minimum)

45
C15H26OS3
H -0.6967 -1.4612 -3.3850
H -2.1645 -1.7721 -0.7326
C -2.1409 1.4445 1.5762
H 2.2617 1.8591 -0.6583
H -1.4120 0.6921 1.8829
H -1.9539 -2.6189 -2.9750
C 2.0327 -1.3072 0.7095
H 4.9414 -2.2928 2.7328
H -1.8365 1.5655 -1.8596
C -2.6589 -0.6134 -3.2741
H -3.1012 -0.9447 -4.2133
H 3.5247 -1.3694 3.2314
S -4.0743 -0.4317 -2.1636
S 0.6482 0.4756 -1.6773
O -3.6100 -0.1211 0.4221
C 4.7311 -0.3797 1.7354
C 4.1530 -1.6313 2.3769
C 2.7339 -0.0719 0.1626
H -0.5937 -0.1957 0.2164
C -1.6042 -1.6019 -2.7922
H -2.2283 0.3683 -3.4631
H -0.4853 -2.1653 -1.0624
H 4.1085 1.4553 0.7994
C -3.4041 0.5679 -0.8014
H -2.3926 2.9175 0.0287
C -3.5153 0.7962 1.5067
H 5.3397 0.1493 2.4727
H -2.1446 2.2159 2.3481
C -1.2895 -1.4708 -1.3105
H 5.3901 -0.6712 0.9152
H 1.0996 1.2944 0.5300
H 3.3390 -0.3806 -0.6947
C -0.8792 -0.0794 -0.8281
C -1.7587 2.0491 0.2249
H -4.0315 1.4677 -0.7823
H -4.2874 1.5671 1.3899
C 1.7268 0.9765 -0.3051
C 3.6457 0.5580 1.2165
H 3.0261 0.8881 2.0587
H 1.4024 -1.0362 1.5630
S 3.1785 -2.6068 1.2114
H -3.7339 0.2235 2.4047
H 1.3964 -1.7517 -0.0547
H -0.7291 2.4088 0.2321
C -1.9535 1.0350 -0.9147
SMILES: C1CSC[C@@H](CS[C@@H]2CCCS[C@H]3OCCC[C@H]32)C1